Conformers of CC(=O)O[C@H](C)c1ccc(C#N)cc1, computed (gas phase, atoms numbered as in the SMILES, hydrogens last, ±0.1 kcal/mol)

| conformer | shape | relative energy (kcal/mol) |
| --- | --- | --- |
| 1 | C1-C2-O4-C5 -176°; C2-O4-C5-C6 -162°; O4-C5-C7-C8 51° | 0.00 |
| 2 | C1-C2-O4-C5 180°; C2-O4-C5-C6 -82°; O4-C5-C7-C8 36° | 0.42 |
| 3 | C1-C2-O4-C5 179°; C2-O4-C5-C6 -82°; O4-C5-C7-C8 -149° | 0.43 |
| 4 | C1-C2-O4-C5 178°; C2-O4-C5-C6 69°; O4-C5-C7-C8 -54° | 3.04 |
| 5 | C1-C2-O4-C5 11°; C2-O4-C5-C6 -165°; O4-C5-C7-C8 30° | 6.65 |